**Bond dissociation enthalpies, computed (gas phase, 298.15 K, from a machine-learned potential, ±2 kJ/mol)**

CCCC(O)(C#N)c1ccncc1

bond: radicals formed; bond dissociation enthalpy (kJ/mol)
- C-H: CCCC(O)(C#N)c1[c]cncc1 + hydrogen atom ([H]); 477
- O-H: CCCC([O])(C#N)c1ccncc1 + hydrogen atom ([H]); 452
- C-H: CCCC(O)(C#N)c1c[c]ncc1 + hydrogen atom ([H]); 451
- C-H: [CH2]CCC(O)(C#N)c1ccncc1 + hydrogen atom ([H]); 426
- C-H: CC[CH]C(O)(C#N)c1ccncc1 + hydrogen atom ([H]); 424
- C-C: CCC[C](O)c1ccncc1 + [C]#N; 420
- C-H: C[CH]CC(O)(C#N)c1ccncc1 + hydrogen atom ([H]); 415
- C-C: ethyl radical ([CH2]C) + [CH2]C(O)(C#N)c1ccncc1; 386
- C-C: methyl radical ([CH3]) + [CH2]CC(O)(C#N)c1ccncc1; 378
- C-C: CCC[C](O)C#N + [c]1ccncc1; 370
- C-O: CCC[C](C#N)c1ccncc1 + hydroxyl radical ([OH]); 320
- C-C: [CH2]CC + N#C[C](O)c1ccncc1; 292

COC(=O)c1ccc(C(C)C)c(OC(C)=O)c1

- C-H: COC(=O)c1[c]c(OC(C)=O)c(C(C)C)cc1 + hydrogen atom ([H]); 483
- C-H: COC(=O)c1[c]cc(C(C)C)c(OC(C)=O)c1 + hydrogen atom ([H]); 477
- C-H: COC(=O)c1c[c]c(C(C)C)c(OC(C)=O)c1 + hydrogen atom ([H]); 470
- C-C: CO[C]=O + CC(=O)Oc1c[c]ccc1C(C)C; 454
- C-C: COC(=O)c1cc[c]c(OC(C)=O)c1 + isopropyl radical (C[CH]C); 430
- C-H: [CH2]C(C)c1ccc(C(=O)OC)cc1OC(C)=O + hydrogen atom ([H]); 427
- C-O: methoxy radical (C[O]) + CC(=O)Oc1cc([C]=O)ccc1C(C)C; 421
- C-O: COC(=O)c1c[c]c(C(C)C)cc1 + CC([O])=O; 418
- C-H: [CH2]OC(=O)c1ccc(C(C)C)c(OC(C)=O)c1 + hydrogen atom ([H]); 415
- C-H: [CH2]C(=O)Oc1cc(C(=O)OC)ccc1C(C)C + hydrogen atom ([H]); 412
- C-C: COC(=O)c1ccc(C(C)C)c(O[C]=O)c1 + methyl radical ([CH3]); 396
- C-H: COC(=O)c1ccc([C](C)C)c(OC(C)=O)c1 + hydrogen atom ([H]); 370
- C-O: methyl radical ([CH3]) + CC(=O)Oc1cc(C([O])=O)ccc1C(C)C; 367
- C-C: C[CH]c1ccc(C(=O)OC)cc1OC(C)=O + methyl radical ([CH3]); 320
- C-O: COC(=O)c1ccc(C(C)C)c([O])c1 + acetyl radical (C[C]=O); 317

C=CCC=CN(C)CO

- C-H: [CH]=CCC=CN(C)CO + hydrogen atom ([H]); 467
- C-H: C=CC[C]=CN(C)CO + hydrogen atom ([H]); 461
- C-H: C=[C]CC=CN(C)CO + hydrogen atom ([H]); 451
- C-H: C=CCC=[C]N(C)CO + hydrogen atom ([H]); 447
- O-H: C=CCC=CN(C)C[O] + hydrogen atom ([H]); 445
- C-N: [CH]=CCC=C + C[N]CO; 406
- C-H: C=CCC=CN(C)[CH]O + hydrogen atom ([H]); 404
- C-H: [CH2]N(C=CCC=C)CO + hydrogen atom ([H]); 391
- C-O: [CH2]N(C)C=CCC=C + hydroxyl radical ([OH]); 376
- C-C: allyl radical ([CH2]C=C) + [CH]=CN(C)CO; 363
- C-C: vinyl radical ([CH]=C) + [CH2]C=CN(C)CO; 352
- C-H: C=C[CH]C=CN(C)CO + hydrogen atom ([H]); 309
- C-N: C=CCC=C[N]C + [CH2]O; 295
- C-N: C=CCC=C[N]CO + methyl radical ([CH3]); 294

CSCC(Br)C1CC1

- C-H: CSCC(Br)C1[CH]C1 + hydrogen atom ([H]); 456
- C-H: CSCC(Br)[C]1CC1 + hydrogen atom ([H]); 434
- C-C: CSC[CH]Br + [CH]1CC1; 409
- C-H: CSC[C](Br)C1CC1 + hydrogen atom ([H]); 395
- C-H: [CH2]SCC(Br)C1CC1 + hydrogen atom ([H]); 391
- C-H: CS[CH]C(Br)C1CC1 + hydrogen atom ([H]); 378
- C-C: [CH2]SC + Br[CH]C1CC1; 332
- C-S: methyl radical ([CH3]) + [S]CC(Br)C1CC1; 307
- C-S: C[S] + [CH2]C(Br)C1CC1; 296
- C-Br: CSC[CH]C1CC1 + bromine atom ([Br]); 283